Bonds broken and formed (calculated, isolated molecules, 298.15 K, bond dissociation enthalpies in kJ/mol, from a machine-learned potential, ±3 kJ/mol):

CC(C)C1CCNO1 + Cl -> ClC1CCNO1 + CCC
Broken: C-C in CC(C)C1CCNO1 358, Cl-H in Cl 431
Formed: C-Cl in ClC1CCNO1 356, C-H in CCC 412
ΔH = 789 - 768 = 21 kJ/mol

CC(C)(C)c1c(C(=O)Oc2nnco2)n[nH]c1C(F)(F)F + C -> Cc1nnco1 + CC(C)(C)c1c(C(=O)O)n[nH]c1C(F)(F)F
Broken: C-O in CC(C)(C)c1c(C(=O)Oc2nnco2)n[nH]c1C(F)(F)F 444, C-H in C 438
Formed: C-C in Cc1nnco1 488, O-H in CC(C)(C)c1c(C(=O)O)n[nH]c1C(F)(F)F 462
ΔH = 882 - 950 = -68 kJ/mol